# Bond lengths and angles, computed (isolated molecules, atoms numbered as in the SMILES, hydrogens last)

## C1CC(OC[C@@H]2CC[C@@H]3CCC[C@H]32)C1

bond: length (Å)
C1-C2: 1.546
C2-C3: 1.529
C3-O4: 1.400
O4-C5: 1.414
C5-C6: 1.508
C6-C7: 1.559
C7-C8: 1.556
C8-C9: 1.519
C9-C10: 1.519
C10-C11: 1.559
C11-C12: 1.558
C12-C13: 1.518
C3-C14: 1.545
C14-C1: 1.546
C13-C6: 1.520
C13-C9: 1.519
C1-H15: 1.086
C1-H16: 1.088
C2-H17: 1.087
C2-H18: 1.089
C3-H19: 1.097
C5-H20: 1.098
C5-H21: 1.099
C6-H22: 1.094
C7-H23: 1.089
C7-H24: 1.092
C8-H25: 1.089
C8-H26: 1.092
C9-H27: 1.098
C10-H28: 1.092
C10-H29: 1.089
C11-H30: 1.089
C11-H31: 1.089
C12-H32: 1.088
C12-H33: 1.092
C13-H34: 1.101
C14-H35: 1.088
C14-H36: 1.090

angle: value (degrees)
C2-C1-C14: 88.2
C1-C2-C3: 87.7
C2-C3-O4: 115.1
C2-C3-C14: 88.9
O4-C3-C14: 119.0
C3-O4-C5: 111.9
O4-C5-C6: 109.1
C5-C6-C7: 111.9
C5-C6-C13: 114.9
C7-C6-C13: 102.7
C6-C7-C8: 106.9
C7-C8-C9: 102.7
C8-C9-C10: 125.7
C8-C9-C13: 102.6

## C1CC(OC[C@@H]2CCCC[C@@H]3CCC[C@@H]32)C1

bond: length (Å)
C1-C2: 1.546
C2-C3: 1.545
C3-O4: 1.400
O4-C5: 1.414
C5-C6: 1.519
C6-C7: 1.530
C7-C8: 1.530
C8-C9: 1.531
C9-C10: 1.526
C10-C11: 1.532
C11-C12: 1.533
C12-C13: 1.541
C13-C14: 1.547
C14-C15: 1.538
C3-C16: 1.529
C16-C1: 1.546
C15-C6: 1.531
C15-C11: 1.542
C1-H17: 1.088
C1-H18: 1.086
C2-H19: 1.088
C2-H20: 1.090
C3-H21: 1.097
C5-H22: 1.098
C5-H23: 1.098
C6-H24: 1.096
C7-H25: 1.093
C7-H26: 1.094
C8-H27: 1.091
C8-H28: 1.093
C9-H29: 1.092
C9-H30: 1.092
C10-H31: 1.092
C10-H32: 1.093
C11-H33: 1.094
C12-H34: 1.091
C12-H35: 1.090
C13-H36: 1.090
C13-H37: 1.089
C14-H38: 1.089
C14-H39: 1.092
C15-H40: 1.093
C16-H41: 1.089
C16-H42: 1.087

angle: value (degrees)
C2-C1-C16: 88.3
C1-C2-C3: 87.2
C2-C3-O4: 119.2
C2-C3-C16: 88.9
O4-C3-C16: 115.0
C3-O4-C5: 112.0
O4-C5-C6: 109.5
C5-C6-C7: 109.6
C5-C6-C15: 110.7
C7-C6-C15: 116.1
C6-C7-C8: 112.4
C7-C8-C9: 115.1
C8-C9-C10: 115.4
C9-C10-C11: 116.1

## C1CC(OC[C@@H]2CCCC[C@@H]3CCC[C@H]32)C1

bond: length (Å)
C1-C2: 1.546
C2-C3: 1.530
C3-O4: 1.400
O4-C5: 1.414
C5-C6: 1.518
C6-C7: 1.534
C7-C8: 1.533
C8-C9: 1.529
C9-C10: 1.526
C10-C11: 1.523
C11-C12: 1.528
C12-C13: 1.523
C13-C14: 1.534
C14-C15: 1.553
C3-C16: 1.545
C16-C1: 1.546
C15-C6: 1.530
C15-C11: 1.543
C1-H17: 1.088
C1-H18: 1.086
C2-H19: 1.089
C2-H20: 1.087
C3-H21: 1.097
C5-H22: 1.099
C5-H23: 1.097
C6-H24: 1.095
C7-H25: 1.091
C7-H26: 1.093
C8-H27: 1.094
C8-H28: 1.091
C9-H29: 1.094
C9-H30: 1.092
C10-H31: 1.095
C10-H32: 1.093
C11-H33: 1.097
C12-H34: 1.090
C12-H35: 1.095
C13-H36: 1.089
C13-H37: 1.092
C14-H38: 1.091
C14-H39: 1.090
C15-H40: 1.096
C16-H41: 1.087
C16-H42: 1.090

angle: value (degrees)
C2-C1-C16: 88.3
C1-C2-C3: 87.8
C2-C3-O4: 115.0
C2-C3-C16: 89.0
O4-C3-C16: 118.8
C3-O4-C5: 111.9
O4-C5-C6: 109.7
C5-C6-C7: 110.5
C5-C6-C15: 108.5
C7-C6-C15: 114.5
C6-C7-C8: 115.7
C7-C8-C9: 113.5
C8-C9-C10: 115.7
C9-C10-C11: 115.1

## C1C[C@@]2(/N=N/[C@@H]3CC[C@H]4CCSCC[C@@H]4S3)NCC[C@H]2CN1

bond: length (Å)
C1-C2: 1.533
C2-C3: 1.521
C3-N4: 1.503
N4=N5: 1.235
N5-C6: 1.464
C6-C7: 1.518
C7-C8: 1.523
C8-C9: 1.529
C9-C10: 1.538
C10-C11: 1.525
C11-S12: 1.806
S12-C13: 1.809
C13-C14: 1.528
C14-C15: 1.534
C15-S16: 1.821
C3-N17: 1.443
N17-C18: 1.464
C18-C19: 1.524
C19-C20: 1.541
C20-C21: 1.533
C21-N22: 1.455
N22-C1: 1.469
C20-C3: 1.547
S16-C6: 1.814
C15-C9: 1.530
C1-H23: 1.088
C1-H24: 1.092
C2-H25: 1.092
C2-H26: 1.091
C6-H27: 1.093
C7-H28: 1.092
C7-H29: 1.093
C8-H30: 1.095
C8-H31: 1.092
C9-H32: 1.095
C10-H33: 1.093
C10-H34: 1.092
C11-H35: 1.092
C11-H36: 1.090
C13-H37: 1.090
C13-H38: 1.090
C14-H39: 1.092
C14-H40: 1.090
C15-H41: 1.094
N17-H42: 1.013
C18-H43: 1.089
C18-H44: 1.096
C19-H45: 1.092
C19-H46: 1.088
C20-H47: 1.091
C21-H48: 1.091
C21-H49: 1.092
N22-H50: 1.012

angle: value (degrees)
C2-C1-N22: 114.2
C1-C2-C3: 111.7
C2-C3-N4: 104.8
C2-C3-N17: 112.4
C2-C3-C20: 112.6
N4-C3-N17: 115.6
N4-C3-C20: 107.1
N17-C3-C20: 104.5
C3-N4-N5: 113.2
N4-N5-C6: 112.6
N5-C6-C7: 108.7
N5-C6-S16: 105.4
C7-C6-S16: 112.1
C6-C7-C8: 112.7